## Calculated conformers (gas phase, atoms numbered as in the SMILES, hydrogens last, ±0.004 eV)

### CC#CCC(=O)C[C@@H](O)c1ccc(C)cc1

conformer: shape, relative energy (eV)
1: C3-C4-C5-O6 131°; C4-C5-C7-C8 -113°; C5-C7-C8-O9 -66°; C7-C8-O9-H25 37°; C7-C8-C10-C11 69°; hydrogen bond O9-H···O6 2.01 Å, 0.000
2: C3-C4-C5-O6 130°; C4-C5-C7-C8 -113°; C5-C7-C8-O9 -66°; C7-C8-O9-H25 37°; C7-C8-C10-C11 70°; hydrogen bond O9-H···O6 2.00 Å, 0.001
3: C3-C4-C5-O6 112°; C4-C5-C7-C8 140°; C5-C7-C8-O9 168°; C7-C8-O9-H25 176°; C7-C8-C10-C11 95°, 0.007
4: C3-C4-C5-O6 139°; C4-C5-C7-C8 -146°; C5-C7-C8-O9 -64°; C7-C8-O9-H25 50°; C7-C8-C10-C11 -117°; hydrogen bond O9-H···O6 1.98 Å, 0.023
5: C3-C4-C5-O6 -7°; C4-C5-C7-C8 167°; C5-C7-C8-O9 63°; C7-C8-O9-H25 -61°; C7-C8-C10-C11 -101°; hydrogen bond O9-H···O6 2.06 Å, 0.028

### CC(C)c1cccc(S(=O)(=O)NCO)c1

1: C1-C2-C4-C5 117°; C7-C8-S9-O10 -168°; C8-S9-N12-C13 88°; S9-N12-C13-O14 73°; N12-C13-O14-H29 -62°; hydrogen bond O14-H···O10 2.14 Å, 0.000
2: C1-C2-C4-C5 116°; C7-C8-S9-O10 -13°; C8-S9-N12-C13 -88°; S9-N12-C13-O14 -73°; N12-C13-O14-H29 63°; hydrogen bond O14-H···O10 2.14 Å, 0.004
3: C1-C2-C4-C5 114°; C7-C8-S9-O10 -141°; C8-S9-N12-C13 -88°; S9-N12-C13-O14 -74°; N12-C13-O14-H29 63°; hydrogen bond O14-H···O11 2.17 Å, 0.004
4: C1-C2-C4-C5 -115°; C7-C8-S9-O10 9°; C8-S9-N12-C13 82°; S9-N12-C13-O14 -150°; N12-C13-O14-H29 58°, 0.181